Conformers of C=C[C@H](OC/C=C/CC(=O)O)[C@H]1CO1 (calculated, isolated molecules, atoms numbered as in the SMILES, hydrogens last, from a machine-learned potential, ±0.1 kcal/mol):

conformer,shape,energy above the lowest (kcal/mol)
1,C1-C2-C3-O4 9°; C2-C3-O4-C5 85°; C3-O4-C5-C6 78°; O4-C5-C6-C7 6°; C6-C7-C8-C9 113°,0.00
2,C1-C2-C3-O4 -125°; C2-C3-O4-C5 74°; C3-O4-C5-C6 80°; O4-C5-C6-C7 9°; C6-C7-C8-C9 115°,0.43
3,C1-C2-C3-O4 -132°; C2-C3-O4-C5 123°; C3-O4-C5-C6 72°; O4-C5-C6-C7 -115°; C6-C7-C8-C9 -114°; hydrogen bond O11-H···O14 1.93 Å,0.58
4,C1-C2-C3-O4 -4°; C2-C3-O4-C5 146°; C3-O4-C5-C6 -180°; O4-C5-C6-C7 -2°; C6-C7-C8-C9 -129°,0.78
5,C1-C2-C3-O4 0°; C2-C3-O4-C5 117°; C3-O4-C5-C6 78°; O4-C5-C6-C7 -108°; C6-C7-C8-C9 -7°; hydrogen bond O11-H···O14 1.88 Å,1.46